**Calculated geometry and vibrations (gas phase, Å, at the energy minimum)**

**c1csc(CC[C@H]2C[C@H]3CCCN[C@H]3CCCO2)c1, C16H25NOS**

Vibrational wavenumbers, cm⁻¹: 22, 30, 45, 62, 81, 107, 151, 171, 187, 215, 234, 261, 286, 313, 329, 341, 372, 387, 420, 449, 462, 480, 506, 530, 542, 569, 590, 615, 643, 668, 705, 737, 758, 766, 795, 828, 845, 858, 866, 868, 886, 905, 913, 929, 944, 957, 981, 986, 1027, 1046, 1051, 1056, 1076, 1086, 1094, 1099, 1104, 1120, 1140, 1146, 1157, 1159, 1179, 1200, 1215, 1224, 1242, 1247, 1263, 1271, 1276, 1302, 1309, 1311, 1333, 1344, 1355, 1361, 1366, 1370, 1379, 1384, 1392, 1395, 1400, 1409, 1412, 1417, 1424, 1468, 1479, 1484, 1485, 1489, 1490, 1494, 1501, 1502, 1504, 1512, 1581, 2986, 2997, 3009, 3011, 3016, 3018, 3023, 3028, 3031, 3043, 3043, 3051, 3060, 3066, 3073, 3075, 3078, 3086, 3094, 3100, 3103, 3204, 3221, 3255, 3498
Zero-point energy: 10.656 eV
Entropy at 298.15 K (vibrations below 60 cm^-1 counted as 60): 560.1 J/(mol K)
Rotational constants (GHz): 0.682, 0.181, 0.166

44
c1csc(CC[C@H]2C[C@H]3CCCN[C@H]3CCCO2)c1
C -0.1485 0.6134 5.1296
C 0.1678 -0.7129 5.1466
S -0.7289 -1.5858 3.9744
C -1.5525 -0.1688 3.4384
C -2.5689 -0.2216 2.3399
C -2.0564 -0.8759 1.0588
C -0.8499 -0.1682 0.4566
C -0.4141 -0.8667 -0.8335
C 1.0392 -0.6469 -1.2730
C 1.5964 -1.8891 -1.9815
C 0.9765 -2.0795 -3.3601
C 1.2123 -0.8258 -4.1932
N 0.7521 0.3960 -3.5446
C 1.2744 0.5722 -2.1914
C 0.7449 1.9073 -1.6727
C 0.9931 2.1637 -0.1826
C -0.3055 2.1716 0.6194
O -1.2355 1.1811 0.2205
C -1.1330 0.9218 4.1479
H 0.3009 1.3403 5.7883
H 0.8736 -1.2233 5.7792
H -2.8774 0.8004 2.1221
H -3.4537 -0.7618 2.6826
H -2.8587 -0.8847 0.3171
H -1.7874 -1.9166 1.2555
H -0.0284 -0.1868 1.1837
H -0.5559 -1.9406 -0.6800
H -1.1218 -0.5771 -1.6154
H 1.6367 -0.5102 -0.3673
H 1.4388 -2.7700 -1.3561
H 2.6784 -1.7721 -2.1002
H 1.4072 -2.9513 -3.8569
H -0.0984 -2.2592 -3.2684
H 0.7272 -0.9002 -5.1665
H 2.2854 -0.7153 -4.3763
H -0.2612 0.4049 -3.5117
H 2.3635 0.6566 -2.2974
H 1.1907 2.6887 -2.2865
H -0.3307 1.9401 -1.8600
H 1.6758 1.4190 0.2270
H 1.4783 3.1287 -0.0280
H -0.8287 3.1140 0.4565
H -0.0940 2.0775 1.6899
H -1.5236 1.9130 3.9694

**c1csc(CC[C@H]2C[C@@H]3CCCN[C@H]3CCCO2)c1, C16H25NOS**

Vibrational wavenumbers, cm⁻¹: 16, 25, 40, 71, 89, 115, 150, 184, 200, 231, 240, 248, 276, 301, 347, 351, 369, 372, 405, 430, 449, 482, 502, 531, 557, 577, 588, 592, 614, 702, 707, 760, 772, 780, 807, 816, 836, 858, 870, 880, 893, 910, 914, 926, 953, 968, 990, 993, 1015, 1023, 1057, 1068, 1086, 1088, 1092, 1106, 1131, 1138, 1143, 1150, 1165, 1167, 1173, 1196, 1210, 1215, 1234, 1239, 1268, 1278, 1283, 1294, 1313, 1332, 1334, 1341, 1358, 1368, 1370, 1375, 1381, 1389, 1392, 1395, 1399, 1407, 1412, 1426, 1435, 1472, 1478, 1481, 1483, 1489, 1490, 1494, 1495, 1504, 1510, 1522, 1575, 2892, 2928, 2992, 3002, 3006, 3022, 3032, 3036, 3038, 3039, 3043, 3052, 3058, 3071, 3079, 3080, 3082, 3085, 3089, 3092, 3094, 3203, 3221, 3255, 3517
Zero-point energy: 10.658 eV
Entropy at 298.15 K (vibrations below 60 cm^-1 counted as 60): 557.0 J/(mol K)
Rotational constants (GHz): 0.711, 0.174, 0.167

44
c1csc(CC[C@H]2C[C@@H]3CCCN[C@H]3CCCO2)c1
C 1.4333 4.8471 0.0684
C 0.7075 5.0239 1.2114
S 0.9880 3.7533 2.3237
C 2.0892 2.9595 1.2692
C 2.7437 1.6666 1.6617
C 2.5519 0.5722 0.6136
C 1.1006 0.1463 0.4599
C 0.9424 -0.7741 -0.7509
C -0.2592 -1.7131 -0.7610
C -0.0649 -2.7455 -1.8748
C -1.2231 -3.7286 -1.9554
C -2.5281 -2.9681 -2.0865
N -2.6571 -2.0491 -0.9644
C -1.6140 -1.0214 -0.9389
C -1.9915 -0.0157 0.1504
C -1.7781 -0.5023 1.5886
C -0.4893 -0.0316 2.2464
O 0.7127 -0.5076 1.6636
C 2.2222 3.6641 0.1029
H 1.4064 5.5327 -0.7644
H 0.0336 5.8267 1.4564
H 3.8100 1.8375 1.8203
H 2.3362 1.3189 2.6120
H 2.9281 0.9130 -0.3542
H 3.1314 -0.3096 0.8957
H 0.4928 1.0451 0.3338
H 0.9438 -0.1583 -1.6569
H 1.8372 -1.4023 -0.8066
H -0.2825 -2.2456 0.1923
H 0.8761 -3.2754 -1.7141
H 0.0282 -2.2187 -2.8315
H -1.2577 -4.3335 -1.0472
H -1.0950 -4.4034 -2.8032
H -3.3785 -3.6497 -2.0747
H -2.5353 -2.4389 -3.0533
H -3.5594 -1.5925 -1.0028
H -1.5783 -0.4807 -1.9025
H -1.4680 0.9268 -0.0119
H -3.0502 0.2159 0.0042
H -1.8457 -1.5902 1.6236
H -2.5861 -0.1230 2.2194
H -0.4733 1.0651 2.2654
H -0.4643 -0.3833 3.2779
H 2.8645 3.3476 -0.7059

**c1csc(CCC[C@H]2CN[C@H]3CCCNC[C@H]23)c1, C15H24N2S**

Vibrational wavenumbers, cm⁻¹: 8, 22, 29, 43, 75, 82, 119, 160, 176, 195, 212, 241, 279, 316, 337, 351, 398, 406, 451, 465, 503, 523, 550, 564, 602, 628, 664, 681, 705, 746, 757, 774, 782, 812, 833, 850, 863, 872, 894, 912, 918, 930, 936, 974, 1005, 1034, 1046, 1050, 1064, 1082, 1087, 1095, 1099, 1110, 1116, 1133, 1151, 1160, 1182, 1196, 1201, 1213, 1233, 1241, 1261, 1273, 1280, 1291, 1310, 1315, 1326, 1330, 1348, 1351, 1357, 1360, 1378, 1387, 1390, 1394, 1398, 1406, 1416, 1435, 1473, 1483, 1485, 1486, 1487, 1489, 1499, 1502, 1504, 1512, 1516, 1582, 2926, 2962, 2985, 2995, 3000, 3011, 3024, 3028, 3034, 3035, 3037, 3051, 3066, 3069, 3073, 3074, 3079, 3082, 3088, 3206, 3222, 3255, 3502, 3556
Zero-point energy: 10.199 eV
Entropy at 298.15 K (vibrations below 60 cm^-1 counted as 60): 559.5 J/(mol K)
Rotational constants (GHz): 0.716, 0.169, 0.147

42
c1csc(CCC[C@H]2CN[C@H]3CCCNC[C@H]23)c1
C -0.6856 -2.7248 -4.5023
C -1.9730 -2.8834 -4.0816
S -2.0388 -3.3995 -2.4481
C -0.3211 -3.4111 -2.3036
C 0.3428 -3.7700 -1.0103
C -0.0310 -2.8316 0.1399
C 0.3892 -1.3908 -0.1149
C -0.0455 -0.4347 0.9848
C 0.5994 -0.7176 2.3641
N 1.0145 0.5766 2.9385
C 0.3656 1.6185 2.1327
C 1.1164 2.9341 2.2279
C 0.3101 4.1699 1.8112
C -0.7432 3.9410 0.7287
N -0.2683 3.1418 -0.3999
C -0.5961 1.7260 -0.2667
C 0.3165 1.0268 0.7205
C 0.2589 -3.0260 -3.4798
H -0.4206 -2.4053 -5.4982
H -2.8810 -2.7306 -4.6390
H 1.4224 -3.7385 -1.1723
H 0.0930 -4.7971 -0.7373
H -1.1127 -2.8701 0.2980
H 0.4318 -3.1998 1.0582
H 1.4793 -1.3426 -0.2184
H -0.0292 -1.0647 -1.0711
H -1.1349 -0.5021 1.0855
H -0.1081 -1.2085 3.0329
H 1.4652 -1.3754 2.2677
H 2.0151 0.6799 2.8168
H -0.6582 1.7392 2.5100
H 1.4588 3.0664 3.2560
H 2.0089 2.8505 1.6027
H -0.2073 4.5774 2.6828
H 1.0046 4.9390 1.4713
H -1.6303 3.4727 1.1766
H -1.0625 4.9148 0.3555
H -0.6821 3.4922 -1.2508
H -0.4922 1.2578 -1.2470
H -1.6410 1.5841 0.0551
H 1.3409 1.0750 0.3294
H 1.3294 -2.9595 -3.6054

**c1csc(CCC[C@H]2CN[C@@H]3CCCNC[C@H]23)c1, C15H24N2S**

Vibrational wavenumbers, cm⁻¹: 20, 26, 31, 51, 84, 106, 145, 189, 202, 229, 248, 270, 299, 334, 347, 357, 393, 416, 447, 468, 507, 517, 559, 567, 587, 606, 637, 660, 706, 719, 758, 763, 777, 831, 837, 859, 866, 882, 896, 910, 913, 945, 955, 970, 979, 1028, 1032, 1044, 1058, 1072, 1080, 1088, 1094, 1106, 1110, 1128, 1136, 1171, 1179, 1192, 1202, 1208, 1221, 1243, 1252, 1264, 1269, 1282, 1297, 1316, 1339, 1343, 1350, 1359, 1361, 1376, 1378, 1388, 1389, 1397, 1398, 1402, 1411, 1414, 1450, 1482, 1484, 1486, 1488, 1489, 1492, 1497, 1508, 1510, 1518, 1581, 2925, 2933, 3010, 3012, 3016, 3017, 3019, 3026, 3028, 3034, 3043, 3059, 3061, 3063, 3071, 3072, 3077, 3079, 3088, 3201, 3223, 3255, 3521, 3533
Zero-point energy: 10.204 eV
Entropy at 298.15 K (vibrations below 60 cm^-1 counted as 60): 547.3 J/(mol K)
Rotational constants (GHz): 0.662, 0.212, 0.174

42
c1csc(CCC[C@H]2CN[C@@H]3CCCNC[C@H]23)c1
C 3.8254 1.7688 0.9174
C 3.7375 2.6466 1.9572
S 2.8178 1.9964 3.2499
C 2.5350 0.5205 2.4057
C 1.6832 -0.5604 2.9948
C 0.2248 -0.1322 3.1984
C -0.4392 0.4139 1.9373
C -0.4712 -0.5648 0.7756
C -1.2785 -1.8333 1.0196
N -1.5037 -2.3018 -0.3401
C -1.9538 -1.1278 -1.0939
C -1.8542 -1.3864 -2.5876
C -2.1824 -0.1755 -3.4584
C -0.9937 0.7612 -3.6714
N -0.4639 1.4556 -2.5100
C -0.0155 0.6125 -1.4126
C -1.0970 0.0244 -0.5072
C 3.1335 0.5516 1.1772
H 4.3589 1.9798 0.0038
H 4.1638 3.6320 2.0360
H 1.7327 -1.4211 2.3262
H 2.0948 -0.8853 3.9520
H -0.3391 -0.9882 3.5774
H 0.1880 0.6337 3.9766
H 0.0834 1.3222 1.6241
H -1.4649 0.7101 2.1761
H 0.5493 -0.8701 0.5266
H -2.2108 -1.5799 1.5495
H -0.7451 -2.5822 1.6051
H -2.1776 -3.0544 -0.3863
H -3.0069 -0.8998 -0.8655
H -0.8508 -1.7518 -2.8179
H -2.5384 -2.2055 -2.8242
H -2.5120 -0.5173 -4.4426
H -3.0207 0.3821 -3.0277
H -0.1736 0.1810 -4.1043
H -1.2609 1.5206 -4.4078
H -1.1350 2.1330 -2.1710
H 0.6503 1.2089 -0.7818
H 0.5968 -0.1910 -1.8305
H -1.7634 0.8467 -0.2268
H 3.0773 -0.2728 0.4811

**c1csc(CCC[C@H]2CN[C@@H]3CCCNC[C@@H]23)c1, C15H24N2S**

Vibrational wavenumbers, cm⁻¹: 18, 22, 28, 49, 87, 117, 128, 178, 192, 215, 248, 248, 289, 317, 334, 360, 388, 400, 448, 470, 509, 513, 531, 565, 593, 609, 652, 667, 706, 728, 758, 786, 796, 822, 832, 856, 866, 878, 891, 911, 915, 939, 955, 966, 1014, 1020, 1035, 1046, 1051, 1069, 1074, 1094, 1100, 1117, 1121, 1134, 1146, 1166, 1178, 1198, 1207, 1214, 1227, 1247, 1254, 1257, 1276, 1296, 1311, 1320, 1324, 1330, 1346, 1348, 1358, 1363, 1376, 1386, 1394, 1397, 1400, 1408, 1412, 1422, 1447, 1480, 1484, 1486, 1490, 1492, 1496, 1502, 1510, 1517, 1522, 1582, 2930, 2950, 2951, 2973, 3017, 3019, 3027, 3030, 3032, 3034, 3051, 3058, 3060, 3069, 3073, 3078, 3082, 3086, 3090, 3204, 3222, 3255, 3529, 3562
Zero-point energy: 10.204 eV
Entropy at 298.15 K (vibrations below 60 cm^-1 counted as 60): 550.9 J/(mol K)
Rotational constants (GHz): 0.717, 0.176, 0.164

42
c1csc(CCC[C@H]2CN[C@@H]3CCCNC[C@@H]23)c1
C 1.2292 -4.8690 -0.3516
C -0.0789 -5.0793 -0.6745
S -0.5896 -4.0323 -1.9324
C 0.9615 -3.2893 -2.0461
C 1.2137 -2.1638 -3.0005
C 0.3578 -0.9280 -2.7108
C 0.5994 -0.3586 -1.3192
C -0.2611 0.8660 -1.0388
C -1.7600 0.5488 -1.0311
N -2.3143 1.6304 -0.2305
C -1.4467 1.7078 0.9449
C -1.6612 3.0147 1.6905
C -0.8729 3.1433 2.9901
C 0.6087 2.7938 2.8828
N 0.7930 1.3629 2.6480
C 0.9723 0.9385 1.2622
C -0.0433 1.5873 0.3291
C 1.8219 -3.8407 -1.1386
H 1.7485 -5.4216 0.4158
H -0.7659 -5.7901 -0.2481
H 2.2714 -1.9013 -2.9293
H 1.0368 -2.4961 -4.0252
H -0.6968 -1.1926 -2.8233
H 0.5714 -0.1645 -3.4631
H 0.3936 -1.1374 -0.5813
H 1.6594 -0.1057 -1.2205
H -0.0794 1.5957 -1.8309
H -1.9132 -0.4422 -0.5736
H -2.2009 0.5366 -2.0268
H -3.2762 1.4568 0.0306
H -1.6077 0.8573 1.6248
H -2.7258 3.1302 1.9105
H -1.3976 3.8242 1.0045
H -1.3004 2.4803 3.7448
H -0.9740 4.1657 3.3623
H 1.0860 3.0391 3.8321
H 1.0977 3.4109 2.1173
H 1.5644 1.0190 3.1989
H 0.8569 -0.1460 1.2489
H 1.9797 1.1617 0.8826
H 0.2959 2.6022 0.1132
H 2.8468 -3.5145 -1.0377

**c1csc(CCCN2CCCCCCC2)n1, C13H22N2S**

Vibrational wavenumbers, cm⁻¹: 14, 38, 47, 60, 105, 140, 150, 187, 241, 253, 287, 300, 326, 331, 350, 386, 425, 456, 493, 515, 520, 549, 587, 620, 705, 727, 747, 749, 775, 808, 831, 839, 850, 889, 890, 899, 905, 930, 958, 997, 1011, 1034, 1041, 1055, 1070, 1085, 1102, 1126, 1140, 1147, 1166, 1189, 1198, 1206, 1216, 1238, 1274, 1280, 1291, 1305, 1316, 1330, 1346, 1352, 1367, 1376, 1389, 1390, 1393, 1396, 1405, 1413, 1421, 1430, 1472, 1475, 1479, 1484, 1488, 1495, 1497, 1500, 1503, 1507, 1520, 1544, 2898, 2919, 3002, 3013, 3016, 3020, 3038, 3042, 3047, 3051, 3052, 3054, 3062, 3062, 3068, 3070, 3087, 3097, 3101, 3107, 3227, 3262
Zero-point energy: 9.214 eV
Entropy at 298.15 K (vibrations below 60 cm^-1 counted as 60): 521.1 J/(mol K)
Rotational constants (GHz): 0.771, 0.328, 0.285

38
c1csc(CCCN2CCCCCCC2)n1
C 3.9392 -1.2856 -1.9599
C 4.1918 -0.9235 -0.6716
S 3.0090 0.1997 -0.1544
C 2.2570 0.1154 -1.7084
C 1.0310 0.9060 -2.0452
C -0.0868 0.0083 -2.5734
C -0.5532 -1.0158 -1.5473
N -0.9310 -0.4301 -0.2665
C -1.0866 -1.4590 0.7693
C -0.1917 -1.2306 1.9823
C -0.4402 0.0316 2.8093
C -0.2333 1.3505 2.0495
C -1.5196 2.0080 1.5377
C -2.5479 1.0870 0.8885
C -2.1110 0.4135 -0.4021
N 2.8448 -0.6966 -2.5417
H 4.5276 -1.9855 -2.5316
H 4.9849 -1.2569 -0.0253
H 1.2981 1.6424 -2.8050
H 0.6919 1.4446 -1.1603
H -0.9159 0.6315 -2.9097
H 0.2784 -0.5327 -3.4468
H 0.2682 -1.7092 -1.3594
H -1.3819 -1.6036 -1.9779
H -0.8269 -2.4297 0.3404
H -2.1347 -1.5407 1.0773
H 0.8430 -1.2120 1.6296
H -0.2875 -2.1026 2.6358
H -1.4425 0.0022 3.2475
H 0.2511 -0.0009 3.6532
H 0.4454 1.1676 1.2180
H 0.2599 2.0699 2.7062
H -2.0117 2.4984 2.3818
H -1.2569 2.8042 0.8350
H -2.8745 0.3367 1.6097
H -3.4386 1.6748 0.6542
H -2.9596 -0.1693 -0.8041
H -1.8892 1.1920 -1.1346